Calculated geometry (gas phase, Å, at the energy minimum)

COCOC(=O)[C@@]1(OC)CCN[C@H]([Si](C)(C)CS(C)(=O)=O)NCC1, C14H30N2O6SSi:

54
C14H30N2O6SSi
C 1.63 2.00 -1.47
H -5.84 -0.30 1.26
C 0.24 -0.32 0.88
C -5.18 -0.82 0.57
H 3.54 -2.18 1.24
C 2.62 -0.10 -0.21
H 2.20 -4.45 0.37
O -4.90 1.39 -0.76
O 0.66 -4.24 -1.01
O -3.20 -0.39 -1.04
C -2.69 3.75 -0.24
Si -1.86 2.33 0.62
C 2.82 1.28 -0.85
C 1.16 -3.16 -1.70
H 1.92 0.88 1.54
O 2.31 -0.94 -2.46
H 1.19 1.38 -2.25
H 2.12 -0.83 1.75
N -0.27 0.11 -0.41
H -5.75 -1.26 -0.24
C 1.74 -0.08 1.06
H 3.26 1.91 -0.07
H -3.87 1.48 1.83
C -1.12 2.92 2.23
C 1.68 -5.02 -0.40
H -1.04 1.62 -1.54
H -1.95 4.50 -0.51
H -0.68 2.11 2.82
H -2.66 0.19 1.64
N 0.57 2.40 -0.54
C 4.24 -1.78 0.51
H -0.34 3.66 2.04
H 2.03 2.90 -1.95
H 0.95 2.51 0.39
H 1.99 -3.44 -2.36
S -4.09 0.35 -0.19
H 4.23 -2.42 -0.37
H 0.06 -1.40 0.94
C -3.16 1.02 1.14
H 1.19 -5.87 0.05
H -3.44 4.22 0.40
H -3.20 3.42 -1.15
C 2.15 -1.09 -1.28
H 0.35 -2.72 -2.27
H 5.24 -1.78 0.94
H -1.08 -0.42 -0.68
H -0.29 0.14 1.72
C -0.59 1.54 -0.55
H -4.59 -1.58 1.07
H -1.88 3.40 2.85
H 3.58 1.16 -1.62
O 3.97 -0.43 0.17
O 1.63 -2.20 -0.74
H 2.40 -5.36 -1.15

Rotational constants (GHz): 0.297, 0.135, 0.107

COCOC(=O)[C@]1(S(C)(=O)=O)Cc2nnsc2C1, C9H12N2O5S2:

30
C9H12N2O5S2
C -1.00 -1.08 2.50
O 1.11 1.87 0.88
C 0.61 -0.17 3.89
C 0.13 0.15 -0.83
H 2.25 -0.21 -1.25
N 0.14 -3.17 -3.78
H -0.07 0.61 4.24
H 1.26 -0.48 4.71
H -0.38 3.85 -0.45
N -0.56 -2.10 -3.67
C -0.83 -0.22 0.30
H 1.20 0.21 3.07
H -0.26 0.83 -2.88
C 1.38 -0.78 -0.92
S 1.40 -3.22 -2.63
H -1.68 0.13 -2.07
H -1.59 -0.17 2.65
C -0.72 2.85 -0.69
C -0.60 0.05 -2.20
C -0.13 -1.29 -2.67
O 1.64 2.17 -1.53
H 1.61 -1.22 0.05
H -1.06 2.80 -1.72
H -1.50 2.52 0.00
S 0.70 1.83 -0.50
O -0.23 -0.90 1.27
O -1.98 0.14 0.32
H -1.64 -1.94 2.37
O -0.12 -1.33 3.51
C 0.95 -1.74 -1.97

Rotational constants (GHz): 0.481, 0.272, 0.214

COCOC(=O)[C@H]1C[C@]2([Si](C)(C)C)CCC[C@H]2S1, C13H24O3SSi:

42
C13H24O3SSi
C 0.76 3.08 -0.68
H 0.67 -1.95 3.48
C 2.21 1.05 -2.72
H -0.62 0.34 1.83
H 3.64 -0.18 -1.57
C 0.01 1.16 1.48
H 0.54 0.05 -3.73
H -2.66 1.12 -0.35
H -2.17 -1.37 3.04
S 1.21 -1.74 0.13
H -2.75 -3.06 2.86
H -2.17 2.04 -1.78
H 1.83 2.99 -0.46
H 0.36 3.85 -0.02
C -1.88 -2.42 2.95
C 1.54 -0.72 -1.32
H -0.42 -0.98 4.51
C -0.53 -1.99 -0.46
H -2.27 2.84 -0.21
H 2.71 0.93 -0.57
C 0.69 0.76 -2.90
H 0.65 3.44 -1.70
C -0.80 -1.01 -1.63
Si -0.21 1.50 -0.35
C -2.00 1.90 -0.71
H -0.69 -1.55 -2.57
O -1.09 -2.56 1.74
H 2.40 2.12 -2.61
H 1.64 -1.42 -2.17
C 2.66 0.28 -1.45
H -1.83 -0.65 -1.56
H 1.04 0.92 1.73
H 2.77 0.71 -3.59
C -1.49 -1.84 0.69
C 0.27 0.09 -1.58
O -2.50 -1.19 0.67
H -0.28 2.06 2.02
O -1.13 -2.86 4.00
H -0.61 -3.02 -0.80
C -0.05 -1.99 4.31
H 0.12 1.66 -3.15
H 0.43 -2.38 5.19

Rotational constants (GHz): 0.592, 0.242, 0.226

COCOC(=O)[C@H]1C[C@]2([Si](C)(C)C)CCC[C@@H]2S1, C13H24O3SSi:

42
C13H24O3SSi
C -2.54 -2.25 4.44
C 1.48 2.11 0.95
C 0.83 0.44 -3.82
H 1.92 0.38 -3.78
H -2.02 2.03 -3.40
Si 0.14 1.41 -2.38
C 0.22 1.38 0.48
S -0.36 0.18 1.75
H 0.38 3.78 -1.63
C -1.72 1.48 -2.50
H 2.57 -0.55 -0.75
H 0.50 -1.55 -1.34
C 0.81 3.16 -2.42
C -0.87 -2.40 1.10
C 0.66 0.56 -0.77
H 0.44 -0.58 -3.83
H 0.57 3.63 -3.37
H -0.61 2.05 0.29
H -2.16 2.00 -1.64
H 1.40 2.45 1.98
H 1.90 3.19 -2.31
H 2.70 1.06 -1.44
H 1.63 2.99 0.31
O -0.68 -2.81 2.38
H 2.54 0.33 1.49
H -3.51 -1.89 4.77
C -1.65 -3.74 2.88
H -2.07 -2.82 5.25
H 1.10 -1.60 1.05
H -1.91 -1.41 4.17
C 0.01 -0.83 -0.68
O -1.68 -2.86 0.35
C 2.22 0.48 -0.65
H 3.58 1.53 0.72
C 0.10 -1.28 0.77
O -2.78 -3.09 3.32
H -2.17 0.49 -2.55
H -1.95 -4.42 2.09
H 0.56 0.91 -4.76
C 2.58 1.09 0.71
H -1.04 -0.79 -0.95
H -1.13 -4.24 3.70

Rotational constants (GHz): 0.665, 0.191, 0.175